# Calculated reaction enthalpies from bond strengths (gas phase, 298.15 K, bond dissociation enthalpies in kcal/mol, ±0.5 kcal/mol)

O=C(O)C(O)CS + chloromethane (CCl) → methanethiol (CS) + O=C(O)C(O)CCl
Broken: S-C in O=C(O)C(O)CS 75.8, C-Cl in chloromethane (CCl) 83.6
Formed: S-C in methanethiol (CS) 74.4, C-Cl in O=C(O)C(O)CCl 84.7
ΔH = 159.4 - 159.1 = 0.3 kcal/mol

O=C(O)CC(O)CS + water (O) → O=C(O)CC(O)(O)CS + hydrogen ([H][H])
Broken: C-H in O=C(O)CC(O)CS 93.6, O-H in water (O) 118.6
Formed: C-O in O=C(O)CC(O)(O)CS 101.4, H-H in hydrogen ([H][H]) 104.1
ΔH = 212.2 - 205.5 = 6.7 kcal/mol